# Effects of one substituent (computed, gas phase, 298.15 K, ±0.6 kcal/mol)

## Bond dissociation enthalpy

substituent	molecule	product	bond dissociation enthalpy (kcal/mol)
isopropyl	CC(C)NC(=S)NCN	CC(C)N[C]=S + [NH]CN	90.6
carboxymethyl	NCNC(=S)NCC(=O)O	[NH]CN + O=C(O)CN[C]=S	91.0
2-oxopropyl	CC(=O)CNC(=S)NCN	CC(=O)CN[C]=S + [NH]CN	91.5
H	NCNC(N)=S	[NH]CN + N[C]=S	92.3
mercapto	NCNC(=S)NS	[NH]CN + S=[C]NS	94.7
methoxycarbonyl	COC(=O)NC(=S)NCN	COC(=O)N[C]=S + [NH]CN	100.3
carboxy	NCNC(=S)NC(=O)O	[NH]CN + O=C(O)N[C]=S	100.6

## Oxime formation with NO

substituent	molecule	product	reaction enthalpy (kcal/mol)
cyano	N#CCC(=O)CC(=O)N=[N+]=[N-]	N#CCC(CC(=O)N=[N+]=[N-])=NO + O	-12.8
carbamoyl	[N-]=[N+]=NC(=O)CC(=O)CC(N)=O	[N-]=[N+]=NC(=O)CC(CC(N)=O)=NO + O	-12.8
acetamido	CC(=O)NCC(=O)CC(=O)N=[N+]=[N-]	CC(=O)NCC(CC(=O)N=[N+]=[N-])=NO + O	-12.7
H	CC(=O)CC(=O)N=[N+]=[N-]	CC(CC(=O)N=[N+]=[N-])=NO + O	-12.1
methoxy	COCC(=O)CC(=O)N=[N+]=[N-]	COCC(CC(=O)N=[N+]=[N-])=NO + O	-12.0
tert-butyl	CC(C)(C)CC(=O)CC(=O)N=[N+]=[N-]	CC(C)(C)CC(CC(=O)N=[N+]=[N-])=NO + O	-12.0
isopropyl	CC(C)CC(=O)CC(=O)N=[N+]=[N-]	CC(C)CC(CC(=O)N=[N+]=[N-])=NO + O	-11.3